## Calculated deprotonation enthalpy by substituent (isolated molecules, 298.15 K, machine-learned potential, ±0.5 kcal/mol)

| substituent | molecule | product | deprotonation enthalpy (kcal/mol) |
| --- | --- | --- | --- |
| carboxymethyl | O=C(O)CCOC(=O)O | O=C(O)CCOC(=O)[O-] | 321.2 |
| methylsulfinyl | CS(=O)COC(=O)O | CS(=O)COC(=O)[O-] | 323.9 |
| cyano | N#CCOC(=O)O | N#CCOC(=O)[O-] | 325.2 |
| bromo | O=C(O)OCBr | O=C([O-])OCBr | 325.4 |
| trifluoromethoxy | O=C(O)OCOC(F)(F)F | O=C([O-])OCOC(F)(F)F | 325.8 |
| carbamoyl | NC(=O)COC(=O)O | NC(=O)COC(=O)[O-] | 326.9 |
| cyanomethyl | N#CCCOC(=O)O | N#CCCOC(=O)[O-] | 327.8 |
| 4-nitrophenyl | O=C(O)OCc1ccc([N+](=O)[O-])cc1 | O=C([O-])OCc1ccc([N+](=O)[O-])cc1 | 328.3 |
| acetamido | CC(=O)NCOC(=O)O | CC(=O)NCOC(=O)[O-] | 328.3 |
| formyl | O=CCOC(=O)O | O=CCOC(=O)[O-] | 328.8 |
| 4-cyanophenyl | N#Cc1ccc(COC(=O)O)cc1 | N#Cc1ccc(COC(=O)[O-])cc1 | 328.8 |
| dihydroxyboryl | O=C(O)OCB(O)O | O=C([O-])OCB(O)O | 329.4 |
| 2-hydroxyethyl | O=C(O)OCCCO | O=C([O-])OCCCO | 329.4 |
| acetyl | CC(=O)COC(=O)O | CC(=O)COC(=O)[O-] | 329.7 |
| fluoro | O=C(O)OCF | O=C([O-])OCF | 330.4 |
| phenoxy | O=C(O)OCOc1ccccc1 | O=C([O-])OCOc1ccccc1 | 330.7 |
| acetoxy | CC(=O)OCOC(=O)O | CC(=O)OCOC(=O)[O-] | 330.7 |
| 4-(trifluoromethyl)phenyl | O=C(O)OCc1ccc(C(F)(F)F)cc1 | O=C([O-])OCc1ccc(C(F)(F)F)cc1 | 331.0 |
| mercapto | O=C(O)OCS | O=C([O-])OCS | 331.8 |
| 4-chlorophenyl | O=C(O)OCc1ccc(Cl)cc1 | O=C([O-])OCc1ccc(Cl)cc1 | 333.2 |
| methylthio | CSCOC(=O)O | CSCOC(=O)[O-] | 333.4 |
| ethynyl | C#CCOC(=O)O | C#CCOC(=O)[O-] | 334.5 |
| methoxy | COCOC(=O)O | COCOC(=O)[O-] | 334.7 |
| 2-thienyl | O=C(O)OCc1cccs1 | O=C([O-])OCc1cccs1 | 334.7 |
| propargyl | C#CCCOC(=O)O | C#CCCOC(=O)[O-] | 335.0 |
| 2-furyl | O=C(O)OCc1ccco1 | O=C([O-])OCc1ccco1 | 336.1 |
| aminomethyl | NCCOC(=O)O | NCCOC(=O)[O-] | 336.3 |
| phenyl | O=C(O)OCc1ccccc1 | O=C([O-])OCc1ccccc1 | 336.3 |
| methoxymethyl | COCCOC(=O)O | COCCOC(=O)[O-] | 336.4 |
| isopropenyl | C=C(C)COC(=O)O | C=C(C)COC(=O)[O-] | 337.0 |
| 4-methylphenyl | Cc1ccc(COC(=O)O)cc1 | Cc1ccc(COC(=O)[O-])cc1 | 337.0 |
| propynyl | CC#CCOC(=O)O | CC#CCOC(=O)[O-] | 337.0 |
| allyl | C=CCCOC(=O)O | C=CCCOC(=O)[O-] | 337.4 |
| vinyl | C=CCOC(=O)O | C=CCOC(=O)[O-] | 337.7 |
| tert-butyl | CC(C)(C)COC(=O)O | CC(C)(C)COC(=O)[O-] | 338.7 |
| cyclobutyl | O=C(O)OCC1CCC1 | O=C([O-])OCC1CCC1 | 338.8 |
| isopropyl | CC(C)COC(=O)O | CC(C)COC(=O)[O-] | 338.9 |
| cyclopropyl | O=C(O)OCC1CC1 | O=C([O-])OCC1CC1 | 339.4 |
| ethyl | CCCOC(=O)O | CCCOC(=O)[O-] | 339.8 |
| methyl | CCOC(=O)O | CCOC(=O)[O-] | 340.4 |